## Bond dissociation enthalpies, computed (isolated molecules, 298.15 K, some bonds left out, machine-learned potential, ±0.02 eV)

### O=NOC1CCCO1

bond: radicals formed; bond dissociation enthalpy (eV)
- N-O: [N]=O + [O]C1CCCO1; 1.752
- C-O: [O]N=O + [CH]1CCCO1; 2.709
- C-H: O=NOC1CC[CH]O1 + [H]; 4.134
- C-H: O=NOC1C[CH]CO1 + [H]; 4.275
- C-H: O=NOC1[CH]CCO1 + [H]; 4.301

### O=S(=O)(NCCO)c1cccc(C(F)(F)F)c1

- N-S: O=[S](=O)c1cccc(C(F)(F)F)c1 + [NH]CCO; 3.227
- C-C: [CH2]NS(=O)(=O)c1cccc(C(F)(F)F)c1 + [CH2]O; 3.619
- C-S: O=[S](=O)NCCO + FC(F)(F)c1c[c]ccc1; 3.639
- C-N: [NH]S(=O)(=O)c1cccc(C(F)(F)F)c1 + [CH2]CO; 3.965
- C-H: O=S(=O)(N[CH]CO)c1cccc(C(F)(F)F)c1 + [H]; 4.145
- C-O: [CH2]CNS(=O)(=O)c1cccc(C(F)(F)F)c1 + [OH]; 4.148
- C-H: O=S(=O)(NC[CH]O)c1cccc(C(F)(F)F)c1 + [H]; 4.153
- N-H: O=S(=O)([N]CCO)c1cccc(C(F)(F)F)c1 + [H]; 4.416
- O-H: [O]CCNS(=O)(=O)c1cccc(C(F)(F)F)c1 + [H]; 4.588
- C-C: O=S(=O)(NCCO)c1c[c]ccc1 + F[C](F)F; 4.737
- C-H: O=S(=O)(NCCO)c1c[c]cc(C(F)(F)F)c1 + [H]; 4.906
- C-H: O=S(=O)(NCCO)c1cc[c]c(C(F)(F)F)c1 + [H]; 4.941
- C-H: O=S(=O)(NCCO)c1[c]ccc(C(F)(F)F)c1 + [H]; 4.954
- C-H: O=S(=O)(NCCO)c1[c]c(C(F)(F)F)ccc1 + [H]; 5.000
- C-F: O=S(=O)(NCCO)c1cccc([C](F)F)c1 + [F]; 5.129

### O=C(O)CC(O)CF

- C-C: [CH2]C(=O)O + O[CH]CF; 3.655
- C-C: O=C(O)C[CH]O + [CH2]F; 3.832
- C-C: O=[C]O + [CH2]C(O)CF; 4.100
- C-H: O=C(O)C[C](O)CF + [H]; 4.113
- C-H: O=C(O)[CH]C(O)CF + [H]; 4.192
- C-O: O=C(O)C[CH]CF + [OH]; 4.240
- C-H: O=C(O)CC(O)[CH]F + [H]; 4.399
- O-H: [O]C(CF)CC(=O)O + [H]; 4.745
- C-O: O=[C]CC(O)CF + [OH]; 4.804
- O-H: [O]C(=O)CC(O)CF + [H]; 4.844
- C-F: [CH2]C(O)CC(=O)O + [F]; 4.908